Molecules relaxed and distorted, calculated positions (Å). Atoms in the order of the SMILES, hydrogens last

CN(C)/C(O)=C\C(=O)Cc1ccc(C#N)cc1

0.797 eV higher:
atom x y z
C1 3.700 -2.076 -0.133
N2 2.449 -1.351 0.143
C3 2.092 -0.298 -0.860
C4 1.641 -1.738 1.082
O5 2.177 -2.232 2.229
C6 0.256 -1.584 1.049
C7 -0.515 -1.571 -0.173
O8 -0.183 -1.816 -1.246
C9 -2.033 -1.160 0.050
C10 -2.109 0.339 -0.048
C11 -2.044 0.945 -1.293
C12 -2.064 2.318 -1.415
C13 -2.163 3.077 -0.278
C14 -2.185 4.507 -0.421
N15 -2.216 5.671 -0.507
C16 -2.243 2.509 0.934
C17 -2.208 1.124 1.086
H18 3.684 -2.422 -1.177
H19 4.550 -1.389 -0.044
H20 3.813 -2.906 0.482
H21 1.766 -0.769 -1.789
H22 3.026 0.260 -1.093
H23 1.371 0.314 -0.444
H24 3.046 -1.877 2.359
H25 -0.280 -1.655 1.991
H26 -2.607 -1.661 -0.707
H27 -2.382 -1.476 1.086
H28 -1.927 0.269 -2.198
H29 -1.981 2.779 -2.418
H30 -2.311 3.160 1.845
H31 -2.278 0.688 2.061

Relaxed:
atom x y z
C1 3.702 -2.068 -0.157
N2 2.484 -1.324 0.121
C3 2.139 -0.315 -0.859
C4 1.616 -1.719 1.076
O5 2.173 -2.244 2.200
C6 0.254 -1.603 1.058
C7 -0.554 -1.572 -0.136
O8 -0.156 -1.817 -1.271
C9 -2.015 -1.170 0.064
C10 -2.110 0.327 -0.056
C11 -2.020 0.930 -1.314
C12 -2.046 2.309 -1.442
C13 -2.158 3.108 -0.300
C14 -2.178 4.536 -0.426
N15 -2.188 5.691 -0.526
C16 -2.248 2.518 0.961
C17 -2.221 1.135 1.074
H18 3.671 -2.443 -1.180
H19 4.581 -1.430 -0.050
H20 3.788 -2.918 0.513
H21 1.767 -0.757 -1.782
H22 3.035 0.274 -1.059
H23 1.367 0.331 -0.451
H24 3.055 -1.874 2.312
H25 -0.242 -1.660 2.015
H26 -2.601 -1.653 -0.715
H27 -2.376 -1.491 1.041
H28 -1.919 0.305 -2.191
H29 -1.978 2.775 -2.414
H30 -2.335 3.142 1.838
H31 -2.288 0.679 2.053

C[C@@H](CBr)OC(=O)CB(O)O

Relaxed:
atom x y z
C1 2.400 -0.327 -1.529
C2 1.570 0.431 -0.522
C3 1.534 1.930 -0.744
Br4 0.728 2.419 -2.443
O5 0.243 -0.131 -0.585
C6 -0.550 0.085 0.470
O7 -0.202 0.718 1.444
C8 -1.896 -0.548 0.314
B9 -2.400 -1.276 1.645
O10 -3.317 -2.283 1.599
O11 -1.969 -0.896 2.864
H12 3.427 0.036 -1.506
H13 2.003 -0.189 -2.532
H14 2.399 -1.387 -1.289
H15 1.950 0.281 0.490
H16 0.949 2.425 0.022
H17 2.544 2.326 -0.758
H18 -2.600 0.271 0.132
H19 -1.910 -1.182 -0.568
H20 -3.579 -2.520 0.711
H21 -1.326 -0.181 2.787

0.469 eV higher:
atom x y z
C1 2.400 -0.327 -1.529
C2 1.570 0.431 -0.522
C3 1.534 1.930 -0.744
Br4 0.728 2.419 -2.443
O5 0.243 -0.131 -0.585
C6 -0.550 0.085 0.470
O7 -0.202 0.718 1.444
C8 -1.896 -0.548 0.314
B9 -2.444 -1.314 1.523
O10 -3.317 -2.283 1.599
O11 -1.969 -0.896 2.864
H12 3.427 0.036 -1.506
H13 2.003 -0.189 -2.532
H14 2.399 -1.387 -1.289
H15 1.950 0.281 0.490
H16 0.949 2.425 0.022
H17 2.544 2.326 -0.758
H18 -2.600 0.271 0.132
H19 -1.910 -1.182 -0.568
H20 -3.579 -2.520 0.711
H21 -1.326 -0.181 2.787